**Bond dissociation enthalpies, calculated (isolated molecules, 298.15 K, some bonds left out, machine-learned potential, ±0.5 kcal/mol)**

C#CCC(=O)c1cccc(C#C)c1:

| bond | radicals formed | bond dissociation enthalpy (kcal/mol) |
| --- | --- | --- |
| C-C | C#CCC(=O)c1c[c]ccc1 + [C]#C | 139.6 |
| C-H | [C]#CCC(=O)c1cccc(C#C)c1 + [H] | 133.8 |
| C-H | [C]#Cc1cccc(C(=O)CC#C)c1 + [H] | 131.3 |
| C-C | [C]#C + C#Cc1cccc(C([CH2])=O)c1 | 117.7 |
| C-H | C#CCC(=O)c1cc[c]c(C#C)c1 + [H] | 114.1 |
| C-H | C#CCC(=O)c1[c]c(C#C)ccc1 + [H] | 113.4 |
| C-H | C#CCC(=O)c1c[c]cc(C#C)c1 + [H] | 113.1 |
| C-H | C#CCC(=O)c1[c]ccc(C#C)c1 + [H] | 112.7 |
| C-C | C#CC[C]=O + C#Cc1c[c]ccc1 | 98.7 |
| C-H | C#C[CH]C(=O)c1cccc(C#C)c1 + [H] | 85.3 |
| C-C | C#C[CH2] + C#Cc1cccc([C]=O)c1 | 71.7 |

COC(CCF)CC(C)C:

| bond | radicals formed | bond dissociation enthalpy (kcal/mol) |
| --- | --- | --- |
| C-F | [CH2]CC(CC(C)C)OC + [F] | 113.2 |
| C-H | COC([CH]CF)CC(C)C + [H] | 100.4 |
| C-H | COC(C[CH]F)CC(C)C + [H] | 99.9 |
| C-H | COC([CH]C(C)C)CCF + [H] | 98.6 |
| C-H | COC(CCF)C[C](C)C + [H] | 96.3 |
| C-H | [CH2]OC(CCF)CC(C)C + [H] | 95.5 |
| C-H | CO[C](CCF)CC(C)C + [H] | 95.1 |
| C-C | [CH2]C(CC(C)C)OC + [CH2]F | 92.1 |
| C-C | C[CH]CC(CCF)OC + [CH3] | 87.4 |
| C-C | [CH2]C(CCF)OC + C[CH]C | 87.0 |
| C-O | C[O] + CC(C)C[CH]CCF | 86.0 |
| C-C | CO[CH]CC(C)C + [CH2]CF | 86.0 |
| C-C | CO[CH]CCF + [CH2]C(C)C | 85.1 |
| C-O | [CH3] + CC(C)CC([O])CCF | 84.1 |

CC1CCCC(CN)N1:

| bond | radicals formed | bond dissociation enthalpy (kcal/mol) |
| --- | --- | --- |
| C-H | [CH2]C1CCCC(CN)N1 + [H] | 102.2 |
| C-H | CC1CC[CH]C(CN)N1 + [H] | 100.7 |
| C-H | CC1[CH]CCC(CN)N1 + [H] | 100.7 |
| N-H | CC1CCCC(C[NH])N1 + [H] | 99.5 |
| C-H | CC1C[CH]CC(CN)N1 + [H] | 98.9 |
| N-H | CC1CCCC(CN)[N]1 + [H] | 95.5 |
| C-H | CC1CCCC([CH]N)N1 + [H] | 92.3 |
| C-H | C[C]1CCCC(CN)N1 + [H] | 90.9 |
| C-H | CC1CCC[C](CN)N1 + [H] | 90.3 |
| C-N | [CH2]C1CCCC(C)N1 + [NH2] | 87.4 |
| C-C | [CH3] + NCC1CCC[CH]N1 | 83.5 |
| C-C | CC1CCC[CH]N1 + [CH2]N | 77.5 |

CS(=O)(=O)COCOCCc1ccccc1:

| bond | radicals formed | bond dissociation enthalpy (kcal/mol) |
| --- | --- | --- |
| C-H | CS(=O)(=O)COCOCCc1cc[c]cc1 + [H] | 112.9 |
| C-H | CS(=O)(=O)COCOCCc1[c]cccc1 + [H] | 112.8 |
| C-H | CS(=O)(=O)COCOCCc1c[c]ccc1 + [H] | 112.3 |
| C-H | [CH2]S(=O)(=O)COCOCCc1ccccc1 + [H] | 104.5 |
| C-C | [CH2]COCOCS(C)(=O)=O + [c]1ccccc1 | 104.2 |
| C-H | CS(=O)(=O)CO[CH]OCCc1ccccc1 + [H] | 97.1 |
| C-H | CS(=O)(=O)COCO[CH]Cc1ccccc1 + [H] | 95.9 |
| C-H | CS(=O)(=O)[CH]OCOCCc1ccccc1 + [H] | 95.0 |
| C-H | CS(=O)(=O)COCOC[CH]c1ccccc1 + [H] | 92.1 |
| C-O | CS(=O)(=O)C[O] + [CH2]OCCc1ccccc1 | 92.0 |
| C-O | [CH2]OCS(C)(=O)=O + [O]CCc1ccccc1 | 91.2 |
| C-O | [CH2]S(C)(=O)=O + [O]COCCc1ccccc1 | 86.9 |
| C-O | CS(=O)(=O)COC[O] + [CH2]Cc1ccccc1 | 86.1 |
| C-C | [CH2]OCOCS(C)(=O)=O + [CH2]c1ccccc1 | 76.7 |
| C-S | [CH3] + O=[S](=O)COCOCCc1ccccc1 | 69.9 |
| C-S | C[S](=O)=O + [CH2]OCOCCc1ccccc1 | 68.3 |

COCNS(=O)(=O)CC(F)(F)F:

| bond | radicals formed | bond dissociation enthalpy (kcal/mol) |
| --- | --- | --- |
| C-F | COCNS(=O)(=O)C[C](F)F + [F] | 126.1 |
| N-H | COC[N]S(=O)(=O)CC(F)(F)F + [H] | 105.2 |
| C-H | COCNS(=O)(=O)[CH]C(F)(F)F + [H] | 104.1 |
| C-C | [CH2]S(=O)(=O)NCOC + F[C](F)F | 97.6 |
| C-H | [CH2]OCNS(=O)(=O)CC(F)(F)F + [H] | 97.2 |
| C-H | CO[CH]NS(=O)(=O)CC(F)(F)F + [H] | 95.9 |
| C-N | [CH2]OC + [NH]S(=O)(=O)CC(F)(F)F | 92.2 |
| C-O | C[O] + [CH2]NS(=O)(=O)CC(F)(F)F | 85.7 |
| C-O | [CH3] + [O]CNS(=O)(=O)CC(F)(F)F | 84.9 |
| N-S | COC[NH] + O=[S](=O)CC(F)(F)F | 78.4 |
| C-S | COCN[S](=O)=O + [CH2]C(F)(F)F | 72.1 |

C#CCC=COP(=O)(O)O:

| bond | radicals formed | bond dissociation enthalpy (kcal/mol) |
| --- | --- | --- |
| C-H | [C]#CCC=COP(=O)(O)O + [H] | 133.1 |
| O-P | C#CCC=CO[P](=O)O + [OH] | 124.4 |
| O-H | C#CCC=COP([O])(=O)O + [H] | 117.4 |
| C-H | C#CC[C]=COP(=O)(O)O + [H] | 111.5 |
| C-H | C#CCC=[C]OP(=O)(O)O + [H] | 111.5 |
| C-C | [C]#C + [CH2]C=COP(=O)(O)O | 111.0 |
| C-O | [CH]=CCC#C + [O]P(=O)(O)O | 106.2 |
| C-C | C#C[CH2] + [CH]=COP(=O)(O)O | 93.6 |
| O-P | C#CCC=C[O] + O=[P](O)O | 88.0 |
| C-H | C#C[CH]C=COP(=O)(O)O + [H] | 79.9 |

CC(=O)c1nnsn1:

| bond | radicals formed | bond dissociation enthalpy (kcal/mol) |
| --- | --- | --- |
| C-C | C[C]=O + [c]1nnsn1 | 98.1 |
| C-H | [CH2]C(=O)c1nnsn1 + [H] | 95.4 |
| C-C | [CH3] + O=[C]c1nnsn1 | 88.9 |

C=CC1CC1C=CCl:

| bond | radicals formed | bond dissociation enthalpy (kcal/mol) |
| --- | --- | --- |
| C-H | [CH]=CC1CC1C=CCl + [H] | 111.5 |
| C-C | C=CC1[CH]C1 + [CH]=CCl | 111.4 |
| C-C | [CH]=C + ClC=CC1[CH]C1 | 111.0 |
| C-H | C=CC1CC1C=[C]Cl + [H] | 109.8 |
| C-H | C=CC1CC1[C]=CCl + [H] | 108.5 |
| C-H | C=CC1[CH]C1C=CCl + [H] | 108.1 |
| C-H | C=[C]C1CC1C=CCl + [H] | 107.1 |
| C-Cl | [CH]=CC1CC1C=C + [Cl] | 96.2 |
| C-H | C=C[C]1CC1C=CCl + [H] | 95.2 |
| C-H | C=CC1C[C]1C=CCl + [H] | 94.6 |